Isomers, computed (isolated molecules, 298.15 K)

C12H21NO (±1 kJ/mol):

isomer: ΔH relative to the lowest isomer listed (kJ/mol)
O=C[C@@H]1CCNCC[C@@H]2CCCC[C@@H]21: 14.8
O=C[C@@H]1CCNCC[C@H]2CCCC[C@@H]21: 0.0
O=C[C@@H]1CCNCC[C@H]2CCCC[C@H]21: 7.2
O=C[C@@H]1CCNCC[C@@H]2CCCC[C@H]21: 4.2

C15H25N3O3S (±1.3 kJ/mol):

C=C[C@@H]1CCO[C@@](NC(C)=O)(NC(=O)[C@@H]2CCSCCN2)C1: 26.4
C=C[C@@H]1CCO[C@](NC(C)=O)(NC(=O)[C@H]2CCSCCN2)C1: 8.0
C=C[C@@H]1CCO[C@](NC(C)=O)(NC(=O)[C@@H]2CCSCCN2)C1: 0.0
C=C[C@@H]1CCO[C@@](NC(C)=O)(NC(=O)[C@H]2CCSCCN2)C1: 21.0

C13H14ClNO2 (±1.1 kJ/mol):

O=C(c1cnccc1Cl)[C@@H]1C[C@H]2CCC[C@H]2O1: 0.0
O=C(c1cnccc1Cl)[C@@H]1C[C@H]2CCC[C@@H]2O1: 53.1
O=C(c1cnccc1Cl)[C@@H]1C[C@@H]2CCC[C@@H]2O1: 3.2
O=C(c1cnccc1Cl)[C@@H]1C[C@@H]2CCC[C@H]2O1: 53.1

C9H15O2P (±0.9 kJ/mol):

C=C(C)CC(=O)/C=C(\O)P(C)C: 0.0
C=C(C)CC(=O)/C=C(/O)P(C)C: 42.0

C16H16N2OS (±1.3 kJ/mol):

C(=C\Sc1ccccc1)/OCc1nccc2c1CCN2: 0.0
C(=C/Sc1ccccc1)/OCc1nccc2c1CCN2: 4.6

C5H7NO4 (±1.9 kJ/mol):

O=C(OC[N+](=O)[O-])C1CC1: 414.6
CO[C@@H]1C(=O)N[C@H]1C(=O)O: 144.7
N/C(O)=C/C(=O)CC(=O)O: 0.0
CC(=O)NCC(=O)C(=O)O: 34.5
N[C@@H](C=O)C(=O)OCC=O: 161.3
O=C/C=N/OC(=O)CCO: 294.1